Computed reaction enthalpies from bond strengths (isolated molecules, 298.15 K, bond dissociation enthalpies in kcal/mol, from a machine-learned potential, ±0.5 kcal/mol)

NS(=O)(=O)CCC(=O)O + [H][H] (hydrogen) -> CCS(N)(=O)=O + O=CO (formic acid)
Broken: C-C in NS(=O)(=O)CCC(=O)O 92.4, H-H in [H][H] (hydrogen) 104.1
Formed: C-H in CCS(N)(=O)=O 101.7, C-H in O=CO (formic acid) 98.4
ΔH = 196.5 - 200.1 = -3.6 kcal/mol

NS(=O)(=O)CCCO + C (methane) -> CO (methanol) + CCCS(N)(=O)=O
Broken: O-C in NS(=O)(=O)CCCO 96.5, C-H in C (methane) 104.7
Formed: O-C in CO (methanol) 91.8, C-H in CCCS(N)(=O)=O 101.9
ΔH = 201.2 - 193.7 = 7.5 kcal/mol

NS(=O)(=O)CO + OO (hydrogen peroxide) -> NO (hydroxylamine) + O=S(=O)(O)CO
Broken: N-S in NS(=O)(=O)CO 77.3, O-O in OO (hydrogen peroxide) 50.1
Formed: N-O in NO (hydroxylamine) 63.6, S-O in O=S(=O)(O)CO 89.2
ΔH = 127.4 - 152.8 = -25.4 kcal/mol

NS(=O)(=O)C[SiH3] + ClCl (chlorine) -> Cl (hydrogen chloride) + NS(=O)(=O)C([SiH3])Cl
Broken: H-C in NS(=O)(=O)C[SiH3] 99.8, Cl-Cl in ClCl (chlorine) 57.8
Formed: H-Cl in Cl (hydrogen chloride) 103.0, C-Cl in NS(=O)(=O)C([SiH3])Cl 77.6
ΔH = 157.6 - 180.6 = -23.0 kcal/mol